Electron affinities of radicals (calculated, isolated molecules, 298.15 K, from a machine-learned potential, ±2 kJ/mol)

| radical | anion | electron affinity (kJ/mol) |
| --- | --- | --- |
| [CH2]C(=O)Cc1nccc(-c2ccc(N)cc2)n1 | [CH2-]C(=O)Cc1nccc(-c2ccc(N)cc2)n1 | 184 |
| [CH2]C(=O)Cc1ncccn1 | [CH2-]C(=O)Cc1ncccn1 | 187 |
| [CH2]C(=O)c1nccc(NC(C)=O)n1 | [CH2-]C(=O)c1nccc(NC(C)=O)n1 | 205 |
| [CH2]C(=O)Cc1nccc(-c2ccc(C#N)cc2)n1 | [CH2-]C(=O)Cc1nccc(-c2ccc(C#N)cc2)n1 | 215 |
| [CH2]C(=O)Cc1ccnc(C2CC2)n1 | [CH2-]C(=O)Cc1ccnc(C2CC2)n1 | 218 |
| [CH2]C(=O)Cc1ccncn1 | [CH2-]C(=O)Cc1ccncn1 | 221 |
| [CH2]C(=O)Nc1ccnc(C(C)C)n1 | [CH2-]C(=O)Nc1ccnc(C(C)C)n1 | 223 |
| [CH2]C(=O)Nc1ccnc(C(C)(C)C)n1 | [CH2-]C(=O)Nc1ccnc(C(C)(C)C)n1 | 225 |
| [CH2]C(=O)Nc1ccnc(-c2ccccc2)n1 | [CH2-]C(=O)Nc1ccnc(-c2ccccc2)n1 | 231 |
| CC(=O)[CH]c1nccc(-c2ccc(N)cc2)n1 | CC(=O)[CH-]c1nccc(-c2ccc(N)cc2)n1 | 233 |
| CC(=O)[CH]c1ncccn1 | CC(=O)[CH-]c1ncccn1 | 236 |
| [CH2]C(=O)Nc1ccnc(C(C)=O)n1 | [CH2-]C(=O)Nc1ccnc(C(C)=O)n1 | 240 |
| [CH2]C(=O)Nc1ccnc(C(N)=O)n1 | [CH2-]C(=O)Nc1ccnc(C(N)=O)n1 | 241 |
| CC(=O)Cc1nccc(-c2ccc([NH])cc2)n1 | CC(=O)Cc1nccc(-c2ccc([NH-])cc2)n1 | 247 |
| [CH2]C(=O)Nc1ccnc(C(F)(F)F)n1 | [CH2-]C(=O)Nc1ccnc(C(F)(F)F)n1 | 254 |
| CC(=O)[CH]c1ccncn1 | CC(=O)[CH-]c1ccncn1 | 263 |
| [CH2]C(=O)Nc1ccnc(C#N)n1 | [CH2-]C(=O)Nc1ccnc(C#N)n1 | 264 |
| CC(=O)[CH]c1ccnc(C2CC2)n1 | CC(=O)[CH-]c1ccnc(C2CC2)n1 | 267 |
| CC(=O)[CH]c1nccc(-c2ccc(C#N)cc2)n1 | CC(=O)[CH-]c1nccc(-c2ccc(C#N)cc2)n1 | 282 |
| CC(=O)Nc1ccnc(C([NH])=O)n1 | CC(=O)Nc1ccnc(C([NH-])=O)n1 | 290 |
| CC(=O)[N]c1ccnc(C(C)(C)C)n1 | CC(=O)[N-]c1ccnc(C(C)(C)C)n1 | 327 |
| CC(=O)[N]c1ccnc(C(C)C)n1 | CC(=O)[N-]c1ccnc(C(C)C)n1 | 329 |
| CC(=O)[N]c1ccnc(-c2ccccc2)n1 | CC(=O)[N-]c1ccnc(-c2ccccc2)n1 | 339 |
| CC(=O)[N]c1ccnc(C(C)=O)n1 | CC(=O)[N-]c1ccnc(C(C)=O)n1 | 358 |
| CC(=O)[N]c1ccnc(C(N)=O)n1 | CC(=O)[N-]c1ccnc(C(N)=O)n1 | 363 |
| CC(=O)[N]c1ccnc(C(F)(F)F)n1 | CC(=O)[N-]c1ccnc(C(F)(F)F)n1 | 371 |
| CC(=O)[N]c1ccnc(C#N)n1 | CC(=O)[N-]c1ccnc(C#N)n1 | 375 |